Electron affinities of radicals, calculated (gas phase, 298.15 K, from a machine-learned potential, ±2 kJ/mol)

radical: anion; electron affinity (kJ/mol)
CCCc1cccc(C([NH])=O)c1: CCCc1cccc(C([NH-])=O)c1; 292.2
CCCc1cccc(C[NH])c1: CCCc1cccc(C[NH-])c1; 97.3
CCCc1cccc([NH])c1: CCCc1cccc([NH-])c1; 157.5
CCCc1cccc([O])c1: CCCc1cccc([O-])c1; 218.1
CCCc1cccc([S])c1: CCCc1cccc([S-])c1; 226.9